Geometry (calculated, isolated molecules, Å, at the energy minimum)

**N#Cc1nnsc1O[C@@H](C#N)B(O)O, C5H3BN4O3S**

17
N#Cc1nnsc1O[C@@H](C#N)B(O)O
O 2.9312 0.0420 1.9539
C -0.8535 -0.2423 -1.0457
S -0.1549 -0.5048 -2.5736
O 0.6836 0.1331 2.6870
N -1.6859 -0.7524 -3.2898
C 1.1804 0.0041 0.1625
H -0.2228 0.1519 2.3689
N -3.8190 -0.0524 0.8280
C 1.7314 1.1226 -0.6082
O -0.2550 0.0171 0.1197
C -2.2226 -0.3460 -1.1767
H 1.5488 -0.9298 -0.2741
N 2.1524 2.0158 -1.2100
N -2.6353 -0.6307 -2.4442
B 1.6075 0.0737 1.7106
C -3.1347 -0.1876 -0.0960
H 3.1483 0.0857 2.8878

Rotational constants (GHz): 0.927, 0.450, 0.329

**N#Cc1nnsc1S[C@@H](OC(F)(F)F)[C@@H]1CCS[C@@H]1/C=N/O, C10H9F3N4O2S3**

31
N#Cc1nnsc1S[C@@H](OC(F)(F)F)[C@@H]1CCS[C@@H]1/C=N/O
N 0.2298 3.4013 -0.7271
S -2.9137 -1.9533 1.6834
S 1.3861 0.2225 1.5591
C 1.2407 2.9771 -0.3592
S 4.2522 1.0160 1.0720
C -0.6048 -1.3063 0.5477
N 3.6502 3.0034 -0.2541
C -2.1275 0.6338 1.3456
H -0.9312 -2.3397 -1.3423
H -1.9205 -0.8970 -1.0995
H -1.0914 -0.7252 2.5922
C -1.4936 -1.7694 -0.6063
N 4.6813 2.3885 0.2061
C 0.5485 -0.4227 0.0772
H -2.9034 0.9994 2.0136
F 2.3525 0.2863 -1.9804
H -0.1431 -2.1889 1.0012
C -1.5561 -0.7253 1.6045
C 2.4686 2.4131 0.0950
C 1.7286 -0.8950 -1.9178
H -2.2725 -3.6601 0.1238
H -1.8010 3.0596 -0.3026
F 0.6341 -0.7854 -2.6742
H 0.2036 0.4060 -0.5340
F 2.5165 -1.8105 -2.4453
C -2.5915 -2.6260 0.0142
H -3.5089 -2.5991 -0.5672
N -1.7090 1.3387 0.3744
O 1.4503 -1.2681 -0.6557
C 2.5934 1.2674 0.8569
O -2.3682 2.5589 0.2987

Rotational constants (GHz): 0.343, 0.173, 0.150

**N#Cc1nnsc1S[C@@H](OC(F)(F)F)[C@@H]1CCS[C@@H]1/C=N\O, C10H9F3N4O2S3**

31
N#Cc1nnsc1S[C@@H](OC(F)(F)F)[C@@H]1CCS[C@@H]1/C=N\O
C -1.5715 2.0221 -2.1009
C -0.0480 -1.0691 -0.4770
C 0.4861 1.4471 -0.4625
F -0.0681 -3.8189 -0.7832
O -1.2032 -1.9224 -0.4743
H 0.6173 -1.3399 -1.2993
C -0.0216 -0.7753 2.2667
H 0.6216 1.6678 0.5911
N 2.9470 1.1511 -0.4760
F -2.2091 -3.7482 -1.0216
S -0.2250 2.9304 -1.2715
H 1.8784 0.9126 -2.1327
H 3.7024 1.3863 1.2173
H -1.3540 0.5115 0.0862
C 1.8167 1.1349 -1.0739
H -2.5050 2.1997 -1.5700
C 0.4399 -0.1248 3.3964
C -1.1824 0.5546 -2.0428
C -0.5703 0.3483 -0.6579
H -1.6690 2.3894 -3.1191
O 2.8119 1.4842 0.8701
N 2.9133 0.5068 3.7959
C 1.7999 0.2357 3.6345
N -0.5216 0.1596 4.3284
F -0.9178 -2.8286 -2.4823
H -2.0419 -0.0940 -2.2038
S 0.9908 -1.3571 0.9816
H -0.4396 0.3320 -2.8123
N -1.6933 -0.2222 3.9842
C -1.0934 -3.0680 -1.1783
S -1.6906 -1.0058 2.4869

Rotational constants (GHz): 0.248, 0.212, 0.157